# Bond lengths and angles, computed (gas phase, atoms numbered as in the SMILES, hydrogens last)

## CCSSCC(N)=O

{"bond": "C1-C2", "length_angstrom": 1.515}
{"bond": "C2-S3", "length_angstrom": 1.816}
{"bond": "S3-S4", "length_angstrom": 2.036}
{"bond": "S4-C5", "length_angstrom": 1.810}
{"bond": "C5-C6", "length_angstrom": 1.521}
{"bond": "C6-N7", "length_angstrom": 1.355}
{"bond": "C6=O8", "length_angstrom": 1.215}

{"angle": "C1-C2-S3", "value_degrees": 113.6}
{"angle": "C2-S3-S4", "value_degrees": 102.6}
{"angle": "S3-S4-C5", "value_degrees": 102.1}
{"angle": "S4-C5-C6", "value_degrees": 116.7}
{"angle": "C5-C6-N7", "value_degrees": 116.2}
{"angle": "C5-C6-O8", "value_degrees": 120.0}
{"angle": "N7-C6-O8", "value_degrees": 123.6}

## COc1ccc2cccc(CO)c2c1

{"bond": "C1-O2", "length_angstrom": 1.415}
{"bond": "O2-C3", "length_angstrom": 1.357}
{"bond": "C3:C4", "length_angstrom": 1.417}
{"bond": "C4:C5", "length_angstrom": 1.364}
{"bond": "C5:C6", "length_angstrom": 1.419}
{"bond": "C6:C7", "length_angstrom": 1.414}
{"bond": "C7:C8", "length_angstrom": 1.370}
{"bond": "C8:C9", "length_angstrom": 1.410}
{"bond": "C9:C10", "length_angstrom": 1.376}
{"bond": "C10-C11", "length_angstrom": 1.503}
{"bond": "C11-O12", "length_angstrom": 1.425}
{"bond": "C10:C13", "length_angstrom": 1.427}
{"bond": "C13:C14", "length_angstrom": 1.421}
{"bond": "C14:C3", "length_angstrom": 1.373}
{"bond": "C13:C6", "length_angstrom": 1.418}

{"angle": "C1-O2-C3", "value_degrees": 116.7}
{"angle": "O2-C3-C4", "value_degrees": 114.4}
{"angle": "O2-C3-C14", "value_degrees": 124.8}
{"angle": "C4-C3-C14", "value_degrees": 120.8}
{"angle": "C3-C4-C5", "value_degrees": 120.0}
{"angle": "C4-C5-C6", "value_degrees": 121.0}
{"angle": "C5-C6-C7", "value_degrees": 121.3}
{"angle": "C5-C6-C13", "value_degrees": 118.8}
{"angle": "C7-C6-C13", "value_degrees": 119.9}
{"angle": "C6-C7-C8", "value_degrees": 120.6}
{"angle": "C7-C8-C9", "value_degrees": 119.6}
{"angle": "C8-C9-C10", "value_degrees": 121.6}
{"angle": "C9-C10-C11", "value_degrees": 119.6}
{"angle": "C9-C10-C13", "value_degrees": 119.6}

## C[C@H](NN)c1csnc1CCO

{"bond": "C1-C2", "length_angstrom": 1.525}
{"bond": "C2-N3", "length_angstrom": 1.479}
{"bond": "N3-N4", "length_angstrom": 1.422}
{"bond": "C2-C5", "length_angstrom": 1.503}
{"bond": "C5:C6", "length_angstrom": 1.372}
{"bond": "C6:S7", "length_angstrom": 1.695}
{"bond": "S7:N8", "length_angstrom": 1.642}
{"bond": "N8:C9", "length_angstrom": 1.323}
{"bond": "C9-C10", "length_angstrom": 1.500}
{"bond": "C10-C11", "length_angstrom": 1.531}
{"bond": "C11-O12", "length_angstrom": 1.408}
{"bond": "C9:C5", "length_angstrom": 1.432}

{"angle": "C1-C2-N3", "value_degrees": 114.0}
{"angle": "C1-C2-C5", "value_degrees": 113.1}
{"angle": "N3-C2-C5", "value_degrees": 108.8}
{"angle": "C2-N3-N4", "value_degrees": 116.3}
{"angle": "C2-C5-C6", "value_degrees": 125.1}
{"angle": "C2-C5-C9", "value_degrees": 125.1}
{"angle": "C6-C5-C9", "value_degrees": 109.7}
{"angle": "C5-C6-S7", "value_degrees": 109.6}
{"angle": "C6-S7-N8", "value_degrees": 95.2}
{"angle": "S7-N8-C9", "value_degrees": 110.0}
{"angle": "N8-C9-C10", "value_degrees": 117.6}
{"angle": "N8-C9-C5", "value_degrees": 115.4}
{"angle": "C10-C9-C5", "value_degrees": 127.0}
{"angle": "C9-C10-C11", "value_degrees": 114.3}

## FC(F)[SiH2]COC(F)(F)F

{"bond": "F1-C2", "length_angstrom": 1.372}
{"bond": "C2-F3", "length_angstrom": 1.368}
{"bond": "C2-Si4", "length_angstrom": 1.906}
{"bond": "Si4-C5", "length_angstrom": 1.880}
{"bond": "C5-O6", "length_angstrom": 1.445}
{"bond": "O6-C7", "length_angstrom": 1.342}
{"bond": "C7-F8", "length_angstrom": 1.335}
{"bond": "C7-F9", "length_angstrom": 1.337}
{"bond": "C7-F10", "length_angstrom": 1.319}

{"angle": "F1-C2-F3", "value_degrees": 107.2}
{"angle": "F1-C2-Si4", "value_degrees": 108.7}
{"angle": "F3-C2-Si4", "value_degrees": 110.4}
{"angle": "C2-Si4-C5", "value_degrees": 106.6}
{"angle": "Si4-C5-O6", "value_degrees": 106.1}
{"angle": "C5-O6-C7", "value_degrees": 114.9}
{"angle": "O6-C7-F8", "value_degrees": 112.5}
{"angle": "O6-C7-F9", "value_degrees": 112.3}
{"angle": "O6-C7-F10", "value_degrees": 108.2}
{"angle": "F8-C7-F9", "value_degrees": 106.7}
{"angle": "F8-C7-F10", "value_degrees": 108.6}
{"angle": "F9-C7-F10", "value_degrees": 108.5}

## CP(C)N[C@H](C#N)C(=O)O

{"bond": "C1-P2", "length_angstrom": 1.825}
{"bond": "P2-C3", "length_angstrom": 1.834}
{"bond": "P2-N4", "length_angstrom": 1.714}
{"bond": "N4-C5", "length_angstrom": 1.435}
{"bond": "C5-C6", "length_angstrom": 1.485}
{"bond": "C6#N7", "length_angstrom": 1.157}
{"bond": "C5-C8", "length_angstrom": 1.527}
{"bond": "C8=O9", "length_angstrom": 1.197}
{"bond": "C8-O10", "length_angstrom": 1.338}

{"angle": "C1-P2-C3", "value_degrees": 98.8}
{"angle": "C1-P2-N4", "value_degrees": 98.2}
{"angle": "C3-P2-N4", "value_degrees": 103.4}
{"angle": "P2-N4-C5", "value_degrees": 118.5}
{"angle": "N4-C5-C6", "value_degrees": 114.1}
{"angle": "N4-C5-C8", "value_degrees": 109.9}
{"angle": "C6-C5-C8", "value_degrees": 107.6}
{"angle": "C5-C6-N7", "value_degrees": 176.8}
{"angle": "C5-C8-O9", "value_degrees": 124.2}
{"angle": "C5-C8-O10", "value_degrees": 110.9}
{"angle": "O9-C8-O10", "value_degrees": 124.9}

## CN(C)c1c[nH]nn1

{"bond": "C1-N2", "length_angstrom": 1.446}
{"bond": "N2-C3", "length_angstrom": 1.454}
{"bond": "N2-C4", "length_angstrom": 1.384}
{"bond": "C4:C5", "length_angstrom": 1.379}
{"bond": "C5:N6", "length_angstrom": 1.358}
{"bond": "N6:N7", "length_angstrom": 1.329}
{"bond": "N7:N8", "length_angstrom": 1.307}
{"bond": "N8:C4", "length_angstrom": 1.362}

{"angle": "C1-N2-C3", "value_degrees": 113.9}
{"angle": "C1-N2-C4", "value_degrees": 114.1}
{"angle": "C3-N2-C4", "value_degrees": 115.0}
{"angle": "N2-C4-C5", "value_degrees": 129.7}
{"angle": "N2-C4-N8", "value_degrees": 121.8}
{"angle": "C5-C4-N8", "value_degrees": 108.5}
{"angle": "C4-C5-N6", "value_degrees": 103.2}
{"angle": "C5-N6-N7", "value_degrees": 112.0}
{"angle": "N6-N7-N8", "value_degrees": 107.2}
{"angle": "N7-N8-C4", "value_degrees": 109.1}